Computed conformers (isolated molecules, atoms numbered as in the SMILES, hydrogens last, from a machine-learned potential, ±0.1 kcal/mol)

**C=C(CO/C=C/C#CC)c1ccncc1**

| conformer | shape | energy above the lowest (kcal/mol) |
| --- | --- | --- |
| 1 | C1-C2-C3-O4 -126°; C2-C3-O4-C5 -179°; C3-O4-C5-C6 -1°; C1-C2-C10-C11 26° | 0.00 |
| 2 | C1-C2-C3-O4 -102°; C2-C3-O4-C5 -179°; C3-O4-C5-C6 -1°; C1-C2-C10-C11 -26° | 0.08 |
| 3 | C1-C2-C3-O4 2°; C2-C3-O4-C5 -178°; C3-O4-C5-C6 -2°; C1-C2-C10-C11 147° | 0.22 |
| 4 | C1-C2-C3-O4 141°; C2-C3-O4-C5 -71°; C3-O4-C5-C6 -2°; C1-C2-C10-C11 -33° | 0.32 |
| 5 | C1-C2-C3-O4 -10°; C2-C3-O4-C5 -80°; C3-O4-C5-C6 5°; C1-C2-C10-C11 31° | 0.58 |

**C=C(CO/C=C\C#CC)c1ccncc1**

| conformer | shape | energy above the lowest (kcal/mol) |
| --- | --- | --- |
| 1 | C1-C2-C3-O4 16°; C2-C3-O4-C5 78°; C3-O4-C5-C6 1°; C1-C2-C10-C11 -29° | 0.00 |
| 2 | C1-C2-C3-O4 133°; C2-C3-O4-C5 -67°; C3-O4-C5-C6 137°; C1-C2-C10-C11 145° | 0.65 |
| 3 | C1-C2-C3-O4 -133°; C2-C3-O4-C5 66°; C3-O4-C5-C6 -158°; C1-C2-C10-C11 -158° | 1.60 |